A relaxed molecule: calculated positions (Å); atoms in the order of the SMILES, hydrogens last

**O=C(CCCO)O/N=C\S**

atom x y z
O1 -0.688 -0.360 -1.718
C2 -0.110 -0.551 -0.685
C3 -0.551 -0.089 0.676
C4 -1.806 0.771 0.609
C5 -1.508 2.227 0.287
O6 -0.680 2.392 -0.849
O7 1.048 -1.279 -0.770
N8 1.666 -1.532 0.473
C9 2.773 -2.147 0.300
S10 3.557 -2.659 -1.164
H11 0.277 0.441 1.145
H12 -0.708 -0.983 1.281
H13 -2.490 0.358 -0.132
H14 -2.317 0.736 1.572
H15 -2.450 2.772 0.166
H16 -0.965 2.685 1.114
H17 -0.976 1.775 -1.526
H18 3.304 -2.386 1.212
H19 2.626 -2.173 -1.992

Bonds of each atom but hydrogen, with their lengths:
O1: C2 1.199
C2: O1 1.199, C3 1.503, O7 1.370
C3: C2 1.503, C4 1.523, H11 1.089, H12 1.091
C4: C3 1.523, C5 1.521, H13 1.090, H14 1.091
C5: C4 1.521, O6 1.415, H15 1.095, H16 1.090
O6: C5 1.415, H17 0.963
O7: C2 1.370, N8 1.411
N8: O7 1.411, C9 1.278
C9: N8 1.278, S10 1.738, H18 1.082
S10: C9 1.738, H19 1.337